Enthalpies of isomers (calculated, isolated molecules, 298.15 K)

C13H12ClNO (±0.3 kcal/mol):

| isomer | ΔH relative to the lowest isomer listed (kcal/mol) |
| --- | --- |
| C=CO[C@H](/C=C/c1ccc(Cl)cc1)CC#N | 0.0 |
| C=CO[C@H](/C=C\c1ccc(Cl)cc1)CC#N | 0.9 |

C10H16O (±0.5 kcal/mol):

| isomer | ΔH relative to the lowest isomer listed (kcal/mol) |
| --- | --- |
| C1CO[C@H]2CC[C@H]3CC[C@]32C1 | 0.0 |
| C1C[C@H]2C[C@H]3CC[C@H]3C[C@@H]2O1 | 1.8 |
| C1C[C@H]2CC[C@H]3CC[C@H]3[C@@H]2O1 | 2.1 |

C11H8N2O3 (±0.7 kcal/mol):

| isomer | ΔH relative to the lowest isomer listed (kcal/mol) |
| --- | --- |
| CC(=O)c1ncc2ccc(C(=O)O)cc2n1 | 0.0 |
| C=Cc1cc(-c2ccc([N+](=O)[O-])cc2)on1 | 116.8 |